## Enthalpies of homolysis (calculated, gas phase, 298.15 K, machine-learned potential, ±2 kJ/mol)

### CSc1cccc(C(=O)CC(C)(C)C)c1

| bond | radicals formed | enthalpy of homolysis (kJ/mol) |
| --- | --- | --- |
| C-S | methyl radical, [CH3] + CC(C)(C)CC(=O)c1cccc([S])c1 | 285 |
| C-C | [CH2]C(=O)c1cccc(SC)c1 + tert-butyl radical, C[C](C)C | 337 |
| C-C | CSc1cccc([C]=O)c1 + [CH2]C(C)(C)C | 351 |
| C-C | CSc1cccc(C(=O)C[C](C)C)c1 + methyl radical, [CH3] | 359 |
| C-S | C[S] + CC(C)(C)CC(=O)c1c[c]ccc1 | 363 |
| C-H | CSc1cccc(C(=O)[CH]C(C)(C)C)c1 + hydrogen atom, [H] | 387 |
| C-H | [CH2]Sc1cccc(C(=O)CC(C)(C)C)c1 + hydrogen atom, [H] | 396 |
| C-C | CSc1c[c]ccc1 + CC(C)(C)C[C]=O | 405 |
| C-H | [CH2]C(C)(C)CC(=O)c1cccc(SC)c1 + hydrogen atom, [H] | 428 |
| C-H | CSc1[c]c(C(=O)CC(C)(C)C)ccc1 + hydrogen atom, [H] | 465 |
| C-H | CSc1cc[c]c(C(=O)CC(C)(C)C)c1 + hydrogen atom, [H] | 470 |
| C-H | CSc1c[c]cc(C(=O)CC(C)(C)C)c1 + hydrogen atom, [H] | 472 |
| C-H | CSc1[c]ccc(C(=O)CC(C)(C)C)c1 + hydrogen atom, [H] | 472 |

### [C-]#[N+]Cc1ccccc1

| bond | radicals formed | enthalpy of homolysis (kJ/mol) |
| --- | --- | --- |
| C-H | [C-]#[N+][CH]c1ccccc1 + hydrogen atom, [H] | 342 |
| C-C | [C-]#[N+][CH2] + phenyl radical, [c]1ccccc1 | 400 |
| C-H | [C-]#[N+]Cc1c[c]ccc1 + hydrogen atom, [H] | 473 |
| C-H | [C-]#[N+]Cc1cc[c]cc1 + hydrogen atom, [H] | 473 |
| C-H | [C-]#[N+]Cc1[c]cccc1 + hydrogen atom, [H] | 473 |

### CC(F)C[N+](=O)[O-]

| bond | radicals formed | enthalpy of homolysis (kJ/mol) |
| --- | --- | --- |
| C-N | [CH2]C(C)F + O=[N+][O-] | 254 |
| C-C | C[CH]F + [CH2][N+](=O)[O-] | 376 |
| C-C | methyl radical, [CH3] + O=[N+]([O-])C[CH]F | 387 |
| C-H | C[C](F)C[N+](=O)[O-] + hydrogen atom, [H] | 408 |
| C-H | CC(F)[CH][N+](=O)[O-] + hydrogen atom, [H] | 413 |
| C-H | [CH2]C(F)C[N+](=O)[O-] + hydrogen atom, [H] | 435 |
| C-F | C[CH]C[N+](=O)[O-] + fluorine atom, [F] | 471 |

### CC(=O)c1ccc2ccc(C(C)(C)C)cc2n1

| bond | radicals formed | enthalpy of homolysis (kJ/mol) |
| --- | --- | --- |
| C-C | C[C](C)c1ccc2ccc(C(C)=O)nc2c1 + methyl radical, [CH3] | 316 |
| C-C | methyl radical, [CH3] + CC(C)(C)c1ccc2ccc([C]=O)nc2c1 | 370 |
| C-C | acetyl radical, C[C]=O + CC(C)(C)c1ccc2cc[c]nc2c1 | 390 |
| C-H | [CH2]C(=O)c1ccc2ccc(C(C)(C)C)cc2n1 + hydrogen atom, [H] | 400 |
| C-C | CC(=O)c1ccc2cc[c]cc2n1 + tert-butyl radical, C[C](C)C | 416 |
| C-H | [CH2]C(C)(C)c1ccc2ccc(C(C)=O)nc2c1 + hydrogen atom, [H] | 430 |
| C-H | CC(=O)c1ccc2c[c]c(C(C)(C)C)cc2n1 + hydrogen atom, [H] | 467 |
| C-H | CC(=O)c1c[c]c2ccc(C(C)(C)C)cc2n1 + hydrogen atom, [H] | 470 |
| C-H | CC(=O)c1ccc2[c]cc(C(C)(C)C)cc2n1 + hydrogen atom, [H] | 472 |
| C-H | CC(=O)c1ccc2ccc(C(C)(C)C)[c]c2n1 + hydrogen atom, [H] | 476 |
| C-H | CC(=O)c1[c]cc2ccc(C(C)(C)C)cc2n1 + hydrogen atom, [H] | 482 |

### C=Cc1nc(Br)co1

| bond | radicals formed | enthalpy of homolysis (kJ/mol) |
| --- | --- | --- |
| C-Br | C=Cc1n[c]co1 + bromine atom, [Br] | 357 |
| C-H | C=[C]c1nc(Br)co1 + hydrogen atom, [H] | 450 |
| C-H | [CH]=Cc1nc(Br)co1 + hydrogen atom, [H] | 472 |
| C-H | C=Cc1nc(Br)[c]o1 + hydrogen atom, [H] | 514 |
| C-C | vinyl radical, [CH]=C + Brc1co[c]n1 | 529 |